Calculated vibrations of C=Cc1cccc(CC(C)C)c1, C12H16 (gas phase, harmonic)

Harmonic vibrations (cm^-1): 27, 49, 60, 93, 189, 206, 230, 254, 260, 305, 360, 391, 416, 428, 456, 520, 557, 606, 685, 725, 749, 810, 836, 881, 907, 922, 924, 928, 938, 974, 979, 991, 1016, 1018, 1064, 1102, 1126, 1151, 1182, 1188, 1202, 1248, 1266, 1314, 1319, 1339, 1348, 1372, 1375, 1406, 1421, 1459, 1479, 1488, 1495, 1501, 1510, 1517, 1521, 1627, 1654, 1682, 3016, 3022, 3024, 3028, 3070, 3095, 3101, 3110, 3117, 3150, 3158, 3168, 3174, 3176, 3198, 3246
Zero-point energy: 154.3 kcal/mol
Entropy at 298.15 K (vibrations below 60 cm^-1 counted as 60): 458.8 J/(mol K)
Rotational constants (GHz): 1.558, 0.546, 0.442